Relaxed molecules: computed positions (pm); atoms in no particular order

27
C11H10N2O3S
C -261.1 32.4 -95.2
N -160.6 -157.7 -199.6
H 292.9 257.8 341.8
H -46.1 -409.6 -217.7
C -140.3 52.2 -26.6
H 212.3 420.3 173.6
N -36.0 -26.8 -43.2
S 90.9 -232.1 -145.0
H -27.4 -7.8 237.6
O -134.3 156.3 57.1
H 125.3 -421.8 -267.9
H -344.9 98.6 -80.0
H 11.1 367.2 36.9
O 112.6 -293.1 -17.4
C -265.5 -74.5 -181.2
H 14.6 -310.4 -353.9
C 205.4 235.5 282.6
C -17.3 177.8 130.8
C 137.7 115.3 300.9
C 48.1 298.1 111.1
H -354.6 -96.8 -238.0
C -54.0 -126.9 -128.9
C 38.9 -356.3 -258.7
H 172.8 43.9 374.0
O 193.8 -154.0 -206.5
C 25.2 85.7 225.1
C 160.4 326.8 188.1

Bonds of each atom but hydrogen, with their lengths:
C1: C5 140.3, H12 107.9, C15 137.3
N2: C15 135.1, C22 131.6
C5: C1 140.3, N7 131.9, O10 133.7
N7: C5 131.9, C22 133.0
S8: O14 143.1, C22 179.8, C23 176.2, O25 143.1
O10: C5 133.7, C18 139.9
O14: S8 143.1
C15: C1 137.3, N2 135.1, H21 108.0
C17: H3 108.0, C19 139.2, C27 138.9
C18: O10 139.9, C20 138.3, C26 138.5
C19: C17 139.2, H24 108.0, C26 138.8
C20: H13 107.9, C18 138.3, C27 139.2
C22: N2 131.6, N7 133.0, S8 179.8
C23: H4 108.4, S8 176.2, H11 108.8, H16 108.4
O25: S8 143.1
C26: H9 108.0, C18 138.5, C19 138.8
C27: H6 107.9, C17 138.9, C20 139.2

Double bonds: S8=O14, S8=O25
Aromatic bonds: C1:C5, C1:C15, N2:C15, N2:C22, C5:N7, N7:C22, C17:C19, C17:C27, C18:C20, C18:C26, C19:C26, C20:C27

SMILES: CS(=O)(=O)c1nccc(Oc2ccccc2)n1

Atoms in the order of the SMILES: C23, S8, O25, O14, C22, N2, C15, C1, C5, O10, C18, C20, C27, C17, C19, C26, N7

23
C6H14OSSi
H -238.0 -162.5 158.7
H 158.9 -14.3 108.5
H 351.3 -67.8 -204.5
H -202.0 -39.6 -119.0
C 264.1 -88.3 -266.4
H 122.0 155.9 80.9
C 145.9 -15.7 -207.7
H -71.9 -220.7 144.7
C 90.5 66.6 134.9
H 282.9 -48.8 -366.0
O 141.5 104.3 -195.1
H -199.2 175.9 250.0
H 247.6 -195.6 -271.8
C -133.7 -137.4 178.7
Si -85.3 21.4 93.4
H -84.6 89.9 -146.5
H -174.5 252.6 93.3
C -102.4 -3.5 -92.8
H -304.7 135.6 114.9
S 14.5 -123.7 -159.5
C -201.7 159.0 142.3
H -121.6 -128.8 286.8
H 100.7 85.4 241.9

Bonds of each atom but hydrogen, with their lengths:
C5: H3 108.9, C7 150.6, H10 108.8, H13 108.7
C7: C5 150.6, O11 120.7, S20 176.8
C9: H2 109.2, H6 109.0, Si15 186.2, H23 109.1
O11: C7 120.7
C14: H1 109.1, H8 109.2, Si15 186.6, H22 109.1
Si15: C9 186.2, C14 186.6, C18 188.6, C21 186.7
C18: H4 109.1, Si15 188.6, H16 109.2, S20 180.5
S20: C7 176.8, C18 180.5
C21: H12 109.0, Si15 186.7, H17 109.1, H19 109.1

Double bond: C7=O11

SMILES: CC(=O)SC[Si](C)(C)C

Atoms in the order of the SMILES: C5, C7, O11, S20, C18, Si15, C14, C9, C21

18
C6H9NO2
H 225.6 146.9 -241.1
H 65.0 219.4 -26.6
H -69.8 66.2 -230.8
C -53.7 -9.4 145.1
C 121.1 143.1 -268.9
O -50.2 -236.5 66.9
H 178.7 -11.4 -66.0
H -188.5 -123.5 326.4
H 90.7 199.3 -356.0
H 35.3 -112.9 -83.7
H -87.1 52.2 227.6
N -151.1 -191.0 262.6
C 70.1 -10.1 -77.8
H -181.4 -286.4 268.8
C 11.8 52.6 45.7
O 31.8 186.3 57.6
C -82.7 -153.6 150.6
C 34.2 68.9 -200.1

Bonds of each atom but hydrogen, with their lengths:
C4: H11 108.2, C15 134.2, C17 147.2
C5: H1 108.2, H9 108.0, C18 133.4
O6: C17 122.2
N12: H8 100.1, H14 100.3, C17 136.5
C13: H7 109.2, H10 108.7, C15 150.3, C18 150.0
C15: C4 134.2, C13 150.3, O16 135.7
O16: H2 96.4, C15 135.7
C17: C4 147.2, O6 122.2, N12 136.5
C18: H3 108.5, C5 133.4, C13 150.0

Double bonds: C4=C15, C5=C18, O6=C17

C15=C4 E: O16 and C17 on opposite sides

SMILES: C=CC/C(O)=C\C(N)=O

Atoms in the order of the SMILES: C5, C18, C13, C15, O16, C4, C17, N12, O6

14
C5H7NO
H 175.9 116.2 142.1
N -79.6 -134.1 -9.2
H 239.8 87.4 -21.5
H -62.2 -230.4 12.5
C -177.1 53.9 -74.4
C 219.0 41.6 75.2
H 2.2 181.5 -26.8
C -196.0 -80.7 -60.7
C -44.7 84.8 -29.6
C 10.9 -34.4 9.4
H 310.5 2.1 117.9
H -280.4 -143.2 -82.9
H -249.4 123.9 -112.2
O 131.1 -68.5 60.2

Bonds of each atom but hydrogen, with their lengths:
N2: H4 100.2, C8 138.0, C10 135.9
C5: C8 136.6, C9 143.1, H13 107.5
C6: H1 109.1, H3 109.0, H11 108.4, O14 141.7
C8: N2 138.0, C5 136.6, H12 107.3
C9: C5 143.1, H7 107.5, C10 137.2
C10: N2 135.9, C9 137.2, O14 134.9
O14: C6 141.7, C10 134.9

Aromatic bonds: N2:C8, N2:C10, C5:C8, C5:C9, C9:C10

SMILES: COc1ccc[nH]1

Atoms in the order of the SMILES: C6, O14, C10, C9, C5, C8, N2

21
C8H12S
H 351.6 284.9 127.8
C -340.4 -288.8 -102.6
H 214.5 310.9 -55.3
C -56.7 -13.6 -41.0
H -413.2 -221.7 -57.7
H 336.7 138.9 240.3
H -48.6 82.4 -89.3
C 134.8 22.0 121.8
H -367.4 -391.5 -79.8
S -176.4 -261.1 -33.4
H 5.9 -139.6 120.0
H 152.5 162.7 -128.6
C 301.0 193.0 153.7
C -150.5 -97.7 -89.1
H 182.1 -23.7 208.0
H -213.6 -67.0 -171.5
C 150.4 224.5 -38.9
H 48.3 260.1 -25.4
C 197.5 147.4 81.1
C 30.1 -46.3 70.1
H -338.8 -275.7 -210.5

Bonds of each atom but hydrogen, with their lengths:
C2: H5 108.7, H9 108.6, S10 180.1, H21 108.7
C4: H7 107.8, C14 134.9, C20 144.7
C8: H15 108.4, C19 146.0, C20 135.3
S10: C2 180.1, C14 174.6
C13: H1 108.1, H6 108.2, C19 134.4
C14: C4 134.9, S10 174.6, H16 108.2
C17: H3 108.8, H12 108.9, H18 109.0, C19 150.2
C19: C8 146.0, C13 134.4, C17 150.2
C20: C4 144.7, C8 135.3, H11 108.5

Double bonds: C4=C14, C8=C20, C13=C19

C8=C20 Z: C19 and C4 on the same side
C4=C14 Z: C20 and S10 on the same side

SMILES: C=C(C)/C=C\C=C/SC

Atoms in the order of the SMILES: C13, C19, C17, C8, C20, C4, C14, S10, C2

18
C5H9N3O
H 116.8 -42.9 145.4
C -39.6 -156.3 -225.7
N 83.4 436.3 199.6
C 4.6 134.1 117.4
C 26.0 -78.6 -112.5
H -153.7 -52.5 2.2
H -61.3 -195.5 45.1
C -52.5 -90.2 17.5
C 12.1 -15.3 132.8
H 17.4 -147.9 -318.1
H -47.7 -262.1 -200.7
H -36.9 -38.4 227.7
N 91.6 199.5 209.9
O -66.0 193.7 40.0
H 34.4 26.5 -140.2
N 83.9 324.0 201.0
H 127.6 -115.6 -96.4
H -140.1 -118.7 -244.8

Bonds of each atom but hydrogen, with their lengths:
C2: C5 152.2, H10 108.9, H11 109.0, H18 109.0
N3: N16 112.3
C4: C9 150.4, N13 142.8, O14 120.5
C5: C2 152.2, C8 152.3, H15 109.0, H17 109.3
C8: C5 152.3, H6 109.1, H7 109.2, C9 151.9
C9: H1 109.0, C4 150.4, C8 151.9, H12 109.3
N13: C4 142.8, N16 125.1
O14: C4 120.5
N16: N3 112.3, N13 125.1

Double bonds: N3=N16, C4=O14, N13=N16

SMILES: CCCCC(=O)N=[N+]=[N-]

Atoms in the order of the SMILES: C2, C5, C8, C9, C4, O14, N13, N16, N3

24
C10H12OS
S 263.7 -124.8 -135.7
C 55.1 190.7 -288.5
H -15.5 -251.8 340.8
H -168.8 92.2 20.8
H -4.8 -195.9 -131.6
H 56.0 -261.6 104.3
C 131.6 -34.7 -108.9
H 240.1 149.7 -117.4
H -74.9 -35.1 -159.3
C -176.3 22.5 224.0
O 38.5 187.3 -148.1
C -53.1 -86.2 46.9
C 141.7 114.7 -85.4
H -24.7 252.1 -328.7
C -49.4 -176.5 271.1
C -9.4 -182.3 138.1
H -164.6 -69.7 417.6
C -136.1 16.7 91.0
H -241.4 102.2 257.0
H 49.1 90.5 -332.3
H 130.8 132.4 21.8
H 151.8 234.4 -315.0
C -6.7 -92.9 -96.9
C -133.1 -74.1 314.3

Bonds of each atom but hydrogen, with their lengths:
S1: C7 162.1
C2: O11 141.4, H14 108.4, H20 109.5, H22 109.4
C7: S1 162.1, C13 151.6, C23 150.5
C10: C18 139.1, H19 108.1, C24 139.1
O11: C2 141.4, C13 140.9
C12: C16 139.5, C18 139.4, C23 151.2
C13: C7 151.6, H8 109.2, O11 140.9, H21 109.2
C15: H3 108.1, C16 139.0, C24 139.1
C16: H6 108.2, C12 139.5, C15 139.0
C18: H4 108.2, C10 139.1, C12 139.4
C23: H5 108.7, C7 150.5, H9 109.0, C12 151.2
C24: C10 139.1, C15 139.1, H17 108.1

Double bond: S1=C7
Aromatic bonds: C10:C18, C10:C24, C12:C16, C12:C18, C15:C16, C15:C24

SMILES: COCC(=S)Cc1ccccc1

Atoms in the order of the SMILES: C2, O11, C13, C7, S1, C23, C12, C16, C15, C24, C10, C18

17
C6H7NO3
H -404.1 -19.9 -20.1
C 341.0 73.6 80.1
N 38.1 71.0 -116.6
C 94.5 -12.6 86.6
C -144.5 -46.6 -3.7
C 202.3 50.1 33.8
H 361.4 180.4 86.5
C -5.5 4.0 -12.7
H 355.2 29.1 178.0
H 85.1 -63.2 180.8
H 412.4 29.6 10.7
O -184.4 -107.8 92.2
H -398.0 -33.8 -198.1
H -354.0 -172.7 -94.6
O -217.4 -17.1 -110.9
O 170.2 100.5 -87.4
C -352.5 -64.5 -104.7

Bonds of each atom but hydrogen, with their lengths:
C2: C6 148.1, H7 108.9, H9 108.5, H11 108.9
N3: C8 131.1, O16 138.5
C4: C6 135.4, C8 141.9, H10 107.3
C5: C8 148.2, O12 120.6, O15 133.0
C6: C2 148.1, C4 135.4, O16 135.1
C8: N3 131.1, C4 141.9, C5 148.2
O12: C5 120.6
O15: C5 133.0, C17 143.3
O16: N3 138.5, C6 135.1
C17: H1 108.7, H13 108.3, H14 108.7, O15 143.3

Double bond: C5=O12
Aromatic bonds: N3:C8, N3:O16, C4:C6, C4:C8, C6:O16

SMILES: COC(=O)c1cc(C)on1

Atoms in the order of the SMILES: C17, O15, C5, O12, C8, C4, C6, C2, O16, N3